Conformers (computed, isolated molecules, atoms numbered as in the SMILES, hydrogens last, from a machine-learned potential, ±0.1 kcal/mol)

C=CCC(=O)/C=C/O:

conformer: shape, relative energy (kcal/mol)
1: C1-C2-C3-C4 -118°; C2-C3-C4-O5 -112°; C3-C4-C6-C7 178°; C6-C7-O8-H16 0°, 0.00
2: C1-C2-C3-C4 -126°; C2-C3-C4-O5 -96°; C3-C4-C6-C7 -2°; C6-C7-O8-H16 0°, 0.15
3: C1-C2-C3-C4 -132°; C2-C3-C4-O5 -5°; C3-C4-C6-C7 180°; C6-C7-O8-H16 0°, 0.21
4: C1-C2-C3-C4 -127°; C2-C3-C4-O5 -7°; C3-C4-C6-C7 0°; C6-C7-O8-H16 0°, 0.32

16
C=CCC(=O)/C=C/O conformer 1, 0.00 kcal/mol
C -1.820 1.158 -1.467
C -0.505 1.268 -1.289
C 0.468 0.137 -1.440
C 1.176 -0.154 -0.126
O 2.366 0.061 0.009
C 0.331 -0.692 0.952
C 0.881 -1.013 2.130
O 0.240 -1.521 3.197
H -2.271 0.217 -1.755
H -2.477 2.007 -1.342
H -0.082 2.226 -1.006
H 1.239 0.382 -2.169
H -0.062 -0.760 -1.767
H -0.730 -0.819 0.773
H 1.938 -0.877 2.308
H -0.693 -1.621 2.990

16
C=CCC(=O)/C=C/O conformer 2, 0.15 kcal/mol
C -2.291 0.208 -0.726
C -1.638 0.389 0.421
C -0.376 1.188 0.560
C 0.717 0.367 1.230
O 0.902 0.466 2.430
C 1.521 -0.566 0.437
C 1.335 -0.779 -0.873
O 2.037 -1.636 -1.638
H -3.202 -0.370 -0.769
H -1.935 0.644 -1.651
H -2.022 -0.053 1.333
H -0.056 1.559 -0.413
H -0.547 2.040 1.218
H 2.282 -1.108 0.986
H 0.572 -0.275 -1.448
H 2.699 -2.075 -1.097

16
C=CCC(=O)/C=C/O conformer 3, 0.21 kcal/mol
C 2.876 1.386 -0.588
C 1.755 1.332 0.126
C 0.960 0.084 0.328
C -0.524 0.261 0.069
O -1.009 1.349 -0.176
C -1.331 -0.971 0.154
C -2.652 -0.912 -0.055
O -3.515 -1.942 -0.015
H 3.425 2.309 -0.700
H 3.274 0.509 -1.082
H 1.368 2.226 0.596
H 1.333 -0.726 -0.304
H 1.052 -0.271 1.361
H -0.838 -1.908 0.383
H -3.136 0.026 -0.284
H -3.039 -2.752 0.189

16
C=CCC(=O)/C=C/O conformer 4, 0.32 kcal/mol
C 0.580 -2.177 2.093
C -0.199 -1.146 1.777
C -0.293 -0.578 0.398
C -0.060 0.925 0.361
O 0.051 1.570 1.386
C 0.012 1.597 -0.943
C -0.124 0.962 -2.114
O -0.072 1.533 -3.333
H 0.613 -2.569 3.099
H 1.209 -2.655 1.353
H -0.807 -0.672 2.536
H -1.290 -0.758 -0.018
H 0.417 -1.075 -0.265
H 0.180 2.667 -0.907
H -0.295 -0.102 -2.190
H 0.079 2.477 -3.233

C=CCC(=O)/C=C\O:

1: C1-C2-C3-C4 -130°; C2-C3-C4-O5 -21°; C3-C4-C6-C7 178°; C6-C7-O8-H16 0°; hydrogen bond O8-H···O5 1.68 Å, 0.00
2: C1-C2-C3-C4 126°; C2-C3-C4-O5 53°; C3-C4-C6-C7 180°; C6-C7-O8-H16 0°; hydrogen bond O8-H···O5 1.67 Å, 0.12
3: C1-C2-C3-C4 10°; C2-C3-C4-O5 -101°; C3-C4-C6-C7 180°; C6-C7-O8-H16 0°; hydrogen bond O8-H···O5 1.68 Å, 0.67
4: C1-C2-C3-C4 -112°; C2-C3-C4-O5 151°; C3-C4-C6-C7 -178°; C6-C7-O8-H16 0°; hydrogen bond O8-H···O5 1.67 Å, 0.74

16
C=CCC(=O)/C=C\O conformer 1, 0.00 kcal/mol
C -0.561 2.182 2.102
C -0.984 1.157 1.365
C -0.134 -0.031 1.050
C -0.107 -0.383 -0.421
O -1.003 0.008 -1.178
C 0.976 -1.218 -0.899
C 1.023 -1.593 -2.200
O 0.131 -1.250 -3.112
H -1.202 3.024 2.314
H 0.441 2.205 2.511
H -1.984 1.158 0.953
H -0.521 -0.922 1.559
H 0.886 0.110 1.409
H 1.751 -1.544 -0.224
H 1.819 -2.215 -2.589
H -0.531 -0.688 -2.637

16
C=CCC(=O)/C=C\O conformer 2, 0.12 kcal/mol
C 1.312 2.010 -1.706
C 1.275 0.735 -1.325
C 1.143 0.299 0.103
C -0.026 -0.646 0.279
O -0.109 -1.647 -0.445
C -1.017 -0.362 1.291
C -2.074 -1.196 1.457
O -2.282 -2.289 0.747
H 1.406 2.280 -2.747
H 1.253 2.815 -0.985
H 1.328 -0.059 -2.059
H 1.046 1.161 0.761
H 2.035 -0.259 0.403
H -0.930 0.513 1.914
H -2.839 -1.013 2.201
H -1.522 -2.340 0.112

16
C=CCC(=O)/C=C\O conformer 3, 0.67 kcal/mol
C -1.044 0.974 1.725
C -0.205 1.747 1.039
C 0.854 1.264 0.084
C 0.741 -0.206 -0.228
O 1.491 -1.018 0.327
C -0.267 -0.633 -1.175
C -0.398 -1.945 -1.487
O 0.342 -2.913 -0.975
H -1.033 -0.104 1.638
H -1.764 1.408 2.402
H -0.252 2.822 1.170
H 1.843 1.444 0.507
H 0.781 1.833 -0.846
H -0.920 0.091 -1.636
H -1.137 -2.296 -2.195
H 0.967 -2.468 -0.351

16
C=CCC(=O)/C=C\O conformer 4, 0.74 kcal/mol
C -2.583 -0.919 -0.631
C -1.792 -0.160 0.125
C -0.878 0.888 -0.428
C 0.605 0.595 -0.310
O 1.371 1.062 -1.161
C 1.104 -0.187 0.800
C 2.437 -0.408 0.928
O 3.356 0.043 0.095
H -3.231 -1.665 -0.195
H -2.600 -0.810 -1.708
H -1.807 -0.292 1.201
H -1.037 1.838 0.093
H -1.081 1.065 -1.484
H 0.433 -0.609 1.528
H 2.844 -0.986 1.747
H 2.859 0.546 -0.600